**Enthalpies of isomers (calculated, isolated molecules, 298.15 K)**

**C13H16 (±0.2 kcal/mol)**

isomer                 enthalpy above the lowest of these (kcal/mol)
C=CCc1cccc(/C=C/CC)c1  0.0
C=CCc1cccc(/C=C\CC)c1  1.6

**C8H12O (±0.19 kcal/mol)**

isomer             enthalpy above the lowest of these (kcal/mol)
C=C(C)/C=C/C=C/OC  0.0
C=C(C)/C=C/C=C\OC  1.3
C=C(C)/C=C\C=C\OC  3.7
C=C(C)/C=C\C=C/OC  5.4

**C10H16O2S2 (±0.2 kcal/mol)**

isomer                                  enthalpy above the lowest of these (kcal/mol)
O[C@@H]1CCC[C@@]23S[C@@H]2CCO[C@H]3CS1  0.0
O[C@@H]1CCC[C@@]23S[C@H]2CCO[C@H]3CS1   25.3
O[C@@H]1CCC[C@]23S[C@@H]2CCO[C@H]3CS1   33.1
O[C@@H]1CCC[C@@]23S[C@H]2CCO[C@@H]3CS1  34.5

**C8H11ClN2O5S (±0.3 kcal/mol)**

isomer                                    enthalpy above the lowest of these (kcal/mol)
CC(=O)N(C=O)COC(=O)[C@@]1(Cl)O[C@H]1SCN   0.0
CC(=O)N(C=O)COC(=O)[C@@]1(Cl)O[C@@H]1SCN  1.7

**C9H14O2S (±0.2 kcal/mol)**

isomer                                 enthalpy above the lowest of these (kcal/mol)
CC(=O)[C@@H]1C[C@H](C)C[C@@H](C=O)S1   0.0
CC(=O)[C@@H]1C[C@@H](C)C[C@@H](C=O)S1  0.5
CC(=O)[C@@H]1C[C@@H](C)C[C@H](C=O)S1   0.7
CC(=O)[C@@H]1C[C@H](C)C[C@H](C=O)S1    1.5

**C5H10O3S (±0.4 kcal/mol)**

isomer                         enthalpy above the lowest of these (kcal/mol)
CSC[C@@H](O)CC(=O)O            0.0
CSC[C@@H](O)OC(C)=O            2.3
C[S@@](=O)[C@H](O)C[C@@H]1CO1  58.4